Electron affinities of radicals (computed, isolated molecules, 298.15 K, machine-learned potential, ±2 kJ/mol):

| radical | anion | electron affinity (kJ/mol) |
| --- | --- | --- |
| N#Cc1ccc2nc(C([NH])=O)[nH]c2c1 | N#Cc1ccc2nc(C([NH-])=O)[nH]c2c1 | 365.0 |
| N#Cc1ccc2c(c1)[N]C(Cc1ccccc1)=N2 | N#Cc1ccc2nc(Cc3ccccc3)[n-]c2c1 | 369.2 |
| N#Cc1ccc2c(c1)[N]C(F)=N2 | N#Cc1ccc2nc(F)[n-]c2c1 | 392.7 |
| N#Cc1ccc2c(c1)[N]C(Cl)=N2 | N#Cc1ccc2nc(Cl)[n-]c2c1 | 396.8 |
| N#Cc1ccc2c(c1)[N]C(CO)=N2 | N#Cc1ccc2nc(CO)[n-]c2c1 | 401.8 |
| N#Cc1ccc2c(c1)[N]C(C(N)=O)=N2 | N#Cc1ccc2nc(C(N)=O)[n-]c2c1 | 405.6 |
| N#Cc1ccc2c(c1)[N]C(C=O)=N2 | N#Cc1ccc2nc(C=O)[n-]c2c1 | 413.2 |